Electron affinities of radicals (computed, isolated molecules, 298.15 K, ±2 kJ/mol):

radical              anion                 electron affinity (kJ/mol)
CC(=O)O[C]1CCC1=O    CC(=O)O[C-]1CCC1=O    201
CC(=O)OC1C[CH]C1=O   CC(=O)OC1C[CH-]C1=O   211
[CH2]C(=O)OC1CCC1=O  [CH2-]C(=O)OC1CCC1=O  213